## Conformers, calculated (isolated molecules, atoms numbered as in the SMILES, hydrogens last, from a machine-learned potential, ±0.1 kcal/mol)

### CC[C@H]1CC[C@@H](SC)C1

conformer	shape	ΔE (kcal/mol)
1	C1-C2-C3-C4 63°; C5-C6-S7-C8 -177°	0.00
2	C1-C2-C3-C4 179°; C5-C6-S7-C8 -178°	0.09
3	C1-C2-C3-C4 63°; C5-C6-S7-C8 -64°	0.14
4	C1-C2-C3-C4 179°; C5-C6-S7-C8 -64°	0.17
5	C1-C2-C3-C4 180°; C5-C6-S7-C8 56°	0.54

### CC[C@H]1CC[C@H]([N+](=O)[O-])C1

conformer	shape	ΔE (kcal/mol)
1	C1-C2-C3-C4 -180°; C5-C6-N7-O8 -66°	0.00
2	C1-C2-C3-C4 65°; C5-C6-N7-O8 113°	0.01
3	C1-C2-C3-C4 67°; C5-C6-N7-O8 -51°	0.94
4	C1-C2-C3-C4 174°; C5-C6-N7-O8 129°	1.00
5	C1-C2-C3-C4 -57°; C5-C6-N7-O8 -66°	1.36

### CC[C@H]1CC[C@@H]([N+](=O)[O-])C1

conformer	shape	ΔE (kcal/mol)
1	C1-C2-C3-C4 64°; C5-C6-N7-O8 -128°	0.00
2	C1-C2-C3-C4 180°; C5-C6-N7-O8 -128°	0.02
3	C1-C2-C3-C4 179°; C5-C6-N7-O8 46°	0.02
4	C1-C2-C3-C4 66°; C5-C6-N7-O8 42°	0.03
5	C1-C2-C3-C4 -54°; C5-C6-N7-O8 45°	1.23

### CC[C@H]1CC[C@H](c2ccccc2)C1

conformer	shape	ΔE (kcal/mol)
1	C1-C2-C3-C4 179°; C5-C6-C7-C8 -68°	0.00
2	C1-C2-C3-C4 64°; C5-C6-C7-C8 -62°	0.06
3	C1-C2-C3-C4 62°; C5-C6-C7-C8 12°	0.79
4	C1-C2-C3-C4 176°; C5-C6-C7-C8 12°	0.80
5	C1-C2-C3-C4 69°; C5-C6-C7-C8 -53°	0.85